Proton affinities (calculated, isolated molecules, 298.15 K, from a machine-learned potential, ±0.5 kcal/mol):

CC#CC(=S)CC(=O)O

ion formed            atom  proton affinity (kcal/mol)
CC#CC(=S)CC(O)=[OH+]  O     205.7
CC#CC(=[SH+])CC(=O)O  S     203.4

CC(=O)C1CCCC1F

ion formed          atom  proton affinity (kcal/mol)
CC(=[OH+])C1CCCC1F  O     203.5

CCC(C)C(=O)N=[N+]=[N-]

ion formed                  atom  proton affinity (kcal/mol)
CCC(C)C(=[OH+])N=[N+]=[N-]  O     198.0

C=CC(OC#N)C(=O)O

ion formed             atom  proton affinity (kcal/mol)
C=CC(OC#[NH+])C(=O)O   N     199.9
C=CC(OC#N)C(O)=[OH+]   O     179.8
C=CC(OC#N)C(=O)[OH2+]  O     164.7

Nc1csc(CO)n1

ion formed         atom  proton affinity (kcal/mol)
Nc1csc(CO)[nH+]1   N     222.8
[NH3+]c1csc(CO)n1  N     209.2

OCCCCC(F)(F)F

ion formed          atom  proton affinity (kcal/mol)
[OH2+]CCCCC(F)(F)F  O     189.6